## Torsional energies, calculated (isolated molecules, the rest relaxed at each angle, atoms numbered as in the SMILES, hydrogens last, ±0.1 kcal/mol)

### C#C/C=C/C=C/N

C3-C4-C5-C6 angle (degrees): torsional energy (kcal/mol)
0: 3.7
30: 3.2
60: 4.9
90: 7.7
120: 6.5
150: 1.9
180: 0.0
210: 1.9
240: 6.5
270: 7.7
300: 4.9
330: 3.2

### N=C(N)CBr

N1-C2-C4-Br5 angle (degrees): torsional energy (kcal/mol)
0: 1.1
30: 1.5
60: 2.4
90: 1.3
120: 0.1
150: 0.3
180: 1.4
210: 0.3
240: 0.1
270: 1.3
300: 2.4
330: 1.5

### FC(F)(F)C[SiH3]

F1-C2-C5-Si6 angle (degrees): torsional energy (kcal/mol)
0: 2.5
30: 1.1
60: 0.0
90: 1.1
120: 2.5
150: 1.1
180: 0.0
210: 1.1
240: 2.5
270: 1.1
300: 0.0
330: 1.1

### CC(=O)C[C@@H]1CCN1

C2-C4-C5-C6 angle (degrees): torsional energy (kcal/mol)
0: 4.6
30: 2.0
60: 1.3
90: 4.1
120: 3.9
150: 0.9
180: 0.2
210: 2.4
240: 3.3
270: 1.6
300: 1.2
330: 3.8